# Proton affinities, computed (gas phase, 298.15 K, ±0.5 kcal/mol)

## CC(Cl)CN

ion formed: atom, proton affinity (kcal/mol)
CC(Cl)C[NH3+]: N, 216.2

## CCNC(=O)OCC=O

CCNC(=[OH+])OCC=O: O, 209.9
CCNC(=O)[OH+]CC=O: O, 186.6

## CN(C)CN=CCCl

C[NH+](C)CN=CCCl: N, 227.7
CN(C)C[NH+]=CCCl: N, 224.3

## O=CC=COCCO

OCCOC=CC=[OH+]: O, 213.7

## N#Cc1cc(F)no1

N#Cc1cc(F)[nH+]o1: N, 181.5
[NH+]#Cc1cc(F)no1: N, 173.2

## C=CC(C)CNC(C)=O

C=CC(C)CNC(C)=[OH+]: O, 218.3